# Calculated conformers of C=CCC[C@H](Br)C#CC (gas phase, atoms numbered as in the SMILES, hydrogens last, ±0.4 kJ/mol)

conformer: shape, relative energy (kJ/mol)
1: C1-C2-C3-C4 114°; C2-C3-C4-C5 -61°; C3-C4-C5-Br6 -64°, 0.00
2: C1-C2-C3-C4 -116°; C2-C3-C4-C5 -179°; C3-C4-C5-Br6 67°, 2.87
3: C1-C2-C3-C4 -117°; C2-C3-C4-C5 -179°; C3-C4-C5-Br6 -175°, 2.90
4: C1-C2-C3-C4 -117°; C2-C3-C4-C5 -179°; C3-C4-C5-Br6 -175°, 2.95
5: C1-C2-C3-C4 118°; C2-C3-C4-C5 176°; C3-C4-C5-Br6 66°, 2.98